# Reaction enthalpies from bond strengths, calculated (gas phase, 298.15 K, bond dissociation enthalpies in kJ/mol, ±3 kJ/mol)

1-(2-furyl)naphthalene (c1coc(-c2cccc3ccccc23)c1) + chloromethane (CCl) → methane (C) + Clc1ccoc1-c1cccc2ccccc12
Broken: H-C in 1-(2-furyl)naphthalene (c1coc(-c2cccc3ccccc23)c1) 494, C-Cl in chloromethane (CCl) 350
Formed: H-C in methane (C) 438, C-Cl in Clc1ccoc1-c1cccc2ccccc12 415
ΔH = 844 - 853 = -9 kJ/mol